## Proton affinities of CC(=O)OC(=O)C[SiH3] (computed, isolated molecules, 298.15 K, ±1.9 kJ/mol)

{"ion_formed": "CC(=O)OC(=[OH+])C[SiH3]", "atom": "O", "proton_affinity_kj_per_mol": 851}
{"ion_formed": "CC(=[OH+])OC(=O)C[SiH3]", "atom": "O", "proton_affinity_kj_per_mol": 844}